## Calculated electron affinities of radicals (gas phase, 298.15 K, ±2 kJ/mol)

{"radical": "COC(=O)[CH]C(=O)C=CCBr", "anion": "COC(=O)[CH-]C(=O)C=CCBr", "electron_affinity_kj_per_mol": 298.1}